Conformers, computed (isolated molecules, atoms numbered as in the SMILES, hydrogens last, machine-learned potential, ±0.4 kJ/mol):

CC(=N)F:

conformer,shape,relative energy (kJ/mol)
1,differs in other angles,0.0
2,differs in other angles,13.9

C=CCCSC(=O)CC1CC1:

conformer,shape,relative energy (kJ/mol)
1,C1-C2-C3-C4 -116°; C2-C3-C4-S5 -178°; C3-C4-S5-C6 80°; C4-S5-C6-O7 1°; S5-C6-C8-C9 -116°,0.0
2,C1-C2-C3-C4 -113°; C2-C3-C4-S5 -178°; C3-C4-S5-C6 -79°; C4-S5-C6-O7 -2°; S5-C6-C8-C9 -109°,0.3
3,C1-C2-C3-C4 118°; C2-C3-C4-S5 64°; C3-C4-S5-C6 79°; C4-S5-C6-O7 3°; S5-C6-C8-C9 105°,0.7
4,C1-C2-C3-C4 -113°; C2-C3-C4-S5 -177°; C3-C4-S5-C6 -80°; C4-S5-C6-O7 1°; S5-C6-C8-C9 89°,2.1
5,C1-C2-C3-C4 -126°; C2-C3-C4-S5 63°; C3-C4-S5-C6 78°; C4-S5-C6-O7 2°; S5-C6-C8-C9 102°,3.5

C=C(CO/C=C\Cl)[N+](=O)[O-]:

conformer,shape,relative energy (kJ/mol)
1,C1-C2-C3-O4 -5°; C2-C3-O4-C5 -83°; C3-O4-C5-C6 154°; C1-C2-N8-O9 -177°,0.0
2,C1-C2-C3-O4 1°; C2-C3-O4-C5 178°; C3-O4-C5-C6 -179°; C1-C2-N8-O9 179°,1.3
3,C1-C2-C3-O4 -106°; C2-C3-O4-C5 -115°; C3-O4-C5-C6 -171°; C1-C2-N8-O9 -173°,6.3
4,C1-C2-C3-O4 -8°; C2-C3-O4-C5 -81°; C3-O4-C5-C6 3°; C1-C2-N8-O9 -175°,9.8

C#CC[C@H](C#N)c1ccc([N+](=O)[O-])cc1:

conformer,shape,relative energy (kJ/mol)
1,C2-C3-C4-C5 -174°; C3-C4-C7-C8 -93°; C9-C10-N11-O12 179°,0.0
2,C2-C3-C4-C5 64°; C3-C4-C7-C8 96°; C9-C10-N11-O12 0°,1.9
3,C2-C3-C4-C5 -61°; C3-C4-C7-C8 -83°; C9-C10-N11-O12 180°,2.5

CCNC(=O)[C@](N)(C(N)=O)[C@H]1CCCN[C@@H]1C#CN:

conformer,shape,relative energy (kJ/mol)
1,C1-C2-N3-C4 155°; C2-N3-C4-O5 -3°; N3-C4-C6-N7 2°; C4-C6-N7-H26 105°; C4-C6-C8-N9 -48°; C6 on C11 axial; C17 on C16 axial; hydrogen bond N3-H···N7 2.03 Å; hydrogen bond N7-H···N15 2.07 Å; hydrogen bond N7-H···O10 2.07 Å; hydrogen bond N9-H···O5 1.98 Å,0.0
2,C1-C2-N3-C4 -86°; C2-N3-C4-O5 1°; N3-C4-C6-N7 -8°; C4-C6-N7-H26 -119°; C4-C6-C8-N9 -53°; hydrogen bond N3-H···N7 2.07 Å; hydrogen bond N7-H···O10 2.04 Å; hydrogen bond N9-H···O5 1.95 Å,21.3
3,C1-C2-N3-C4 82°; C2-N3-C4-O5 1°; N3-C4-C6-N7 143°; C4-C6-N7-H26 51°; C4-C6-C8-N9 137°; C6 on C11 axial; C17 on C16 axial; hydrogen bond N3-H···O10 1.86 Å,24.1
4,C1-C2-N3-C4 -164°; C2-N3-C4-O5 3°; N3-C4-C6-N7 167°; C4-C6-N7-H26 131°; C4-C6-C8-N9 116°; C6 on C11 axial; C17 on C16 axial; hydrogen bond N3-H···O10 1.99 Å; hydrogen bond N7-H···O5 2.01 Å,28.6
5,C1-C2-N3-C4 80°; C2-N3-C4-O5 6°; N3-C4-C6-N7 -25°; C4-C6-N7-H26 -61°; C4-C6-C8-N9 -19°; C6 on C11 axial; C17 on C16 axial; hydrogen bond N9-H···O5 1.85 Å; hydrogen bond N15-H···O10 2.14 Å,31.3

CCNC(=O)[C@](N)(C(N)=O)[C@@H]1CCCN[C@H]1C#CN:

conformer,shape,relative energy (kJ/mol)
1,C1-C2-N3-C4 -84°; C2-N3-C4-O5 -3°; N3-C4-C6-N7 3°; C4-C6-N7-H26 109°; C4-C6-C8-N9 -41°; hydrogen bond N3-H···N7 2.08 Å; hydrogen bond N7-H···O10 2.04 Å; hydrogen bond N9-H···O5 2.00 Å,0.0
2,C1-C2-N3-C4 164°; C2-N3-C4-O5 -1°; N3-C4-C6-N7 4°; C4-C6-N7-H26 107°; C4-C6-C8-N9 -40°; hydrogen bond N3-H···N7 2.08 Å; hydrogen bond N7-H···O10 2.04 Å; hydrogen bond N9-H···O5 2.01 Å,2.2
3,C1-C2-N3-C4 -80°; C2-N3-C4-O5 -5°; N3-C4-C6-N7 138°; C4-C6-N7-H26 -51°; C4-C6-C8-N9 134°; C6 on C11 axial; C17 on C16 axial; hydrogen bond N3-H···O10 1.90 Å; hydrogen bond N15-H···O10 2.14 Å,7.7
4,C1-C2-N3-C4 -85°; C2-N3-C4-O5 0°; N3-C4-C6-N7 -21°; C4-C6-N7-H26 177°; C4-C6-C8-N9 -22°; C6 on C11 axial; C17 on C16 axial; hydrogen bond N9-H···O5 1.88 Å,10.1
5,C1-C2-N3-C4 79°; C2-N3-C4-O5 3°; N3-C4-C6-N7 141°; C4-C6-N7-H26 -91°; C4-C6-C8-N9 -71°; C6 on C11 axial; C17 on C16 axial; hydrogen bond N7-H···O10 2.10 Å; hydrogen bond N7-H···O5 2.22 Å; hydrogen bond N9-H···N15 1.84 Å,10.6